Tautomeric equilibria, computed (gas phase, 298.15 K, machine-learned potential, ±0.03 eV)

tautomer A	tautomer B	ΔH (A to B) (eV)	ΔG (A to B) (eV)
COc1cccc(NCN=C(C)O)c1	COc1cccc(NCNC(C)=O)c1	-0.552	-0.599
C=C(O)NCNc1cccc(OC)c1	COc1cccc(NCNC(C)=O)c1	-1.178	-1.222
C=C(O)OCNc1cccc(OC)c1	COc1cccc(NCOC(C)=O)c1	-1.200	-1.224